Conformers (computed, isolated molecules, atoms numbered as in the SMILES, hydrogens last, ±0.1 kcal/mol)

CC(=O)[C@@H]1C=C[C@@H](C(=O)O)C=C1

conformer	shape	ΔE (kcal/mol)
1	C1-C2-C4-C5 77°; C6-C7-C8-O9 125°; C7-C8-O10-H20 -180°	0.00
2	C1-C2-C4-C5 -52°; C6-C7-C8-O9 2°; C7-C8-O10-H20 180°	0.73
3	C1-C2-C4-C5 40°; C6-C7-C8-O9 -96°; C7-C8-O10-H20 3°	3.31
4	C1-C2-C4-C5 -73°; C6-C7-C8-O9 -89°; C7-C8-O10-H20 4°	3.99
5	C1-C2-C4-C5 43°; C6-C7-C8-O9 10°; C7-C8-O10-H20 2°	5.83

CO/C(CB(O)O)=N\Cc1ccc(F)cc1

conformer	shape	ΔE (kcal/mol)
1	C1-O2-C3-C4 5°; O2-C3-C4-B5 -177°; C3-C4-B5-O6 177°; C4-B5-O6-H22 179°; C4-B5-O7-H23 0°; hydrogen bond O7-H···N8 1.80 Å	0.00
2	C1-O2-C3-C4 3°; O2-C3-C4-B5 -177°; C3-C4-B5-O6 178°; C4-B5-O6-H22 0°; C4-B5-O7-H23 0°; hydrogen bond O7-H···N8 1.80 Å	3.64